**Geometry, computed (isolated molecules, Å, at the energy minimum)**

CC(C)CC(=O)N(C)C, C7H15NO

Rotational constants (GHz): 3.060, 0.884, 0.767

24
CC(C)CC(=O)N(C)C
C -0.94 -1.95 2.14
C 0.05 -1.51 1.07
C 0.05 -2.50 -0.09
C -0.31 -0.11 0.59
C 0.79 0.53 -0.25
O 1.90 0.02 -0.34
N 0.48 1.70 -0.88
C 1.44 2.30 -1.78
C -0.84 2.29 -0.88
H -0.93 -1.27 3.00
H -0.70 -2.95 2.51
H -1.96 -1.97 1.75
H 1.05 -1.47 1.50
H 0.77 -2.21 -0.85
H -0.94 -2.55 -0.55
H 0.31 -3.50 0.26
H -0.49 0.55 1.45
H -1.24 -0.14 0.02
H 2.39 1.78 -1.67
H 1.11 2.21 -2.82
H 1.57 3.35 -1.54
H -1.36 2.09 0.05
H -1.45 1.93 -1.71
H -0.74 3.37 -0.98

C1CC[C@H]2NC[C@@H]2OC1, C7H13NO

Rotational constants (GHz): 2.575, 1.604, 1.080

22
C1CC[C@H]2NC[C@@H]2OC1
C -0.98 -0.80 -1.45
C -1.69 -0.72 -0.09
C -1.38 0.53 0.76
C 0.04 0.99 0.51
N 0.84 1.57 1.62
C 2.06 0.94 1.04
C 1.13 -0.07 0.37
O 1.44 -0.50 -0.92
C 0.44 -1.37 -1.42
H -0.98 0.16 -1.96
H -1.55 -1.49 -2.09
H -1.43 -1.61 0.48
H -2.77 -0.77 -0.25
H -2.08 1.33 0.53
H -1.49 0.29 1.82
H 0.09 1.61 -0.39
H 0.86 2.58 1.63
H 2.79 0.59 1.76
H 2.55 1.55 0.27
H 0.94 -0.93 1.04
H 0.44 -2.29 -0.83
H 0.76 -1.61 -2.43

C=C[C@H]1C[C@@H](NC(C)=O)C(=O)O1, C8H11NO3

Rotational constants (GHz): 1.767, 0.523, 0.425

23
C=C[C@H]1C[C@@H](NC(C)=O)C(=O)O1
C 0.38 -1.49 -3.94
C -0.21 -1.42 -2.75
C 0.52 -1.12 -1.49
C 0.09 0.16 -0.79
C 0.42 -0.17 0.66
N -0.33 0.49 1.68
C -0.08 1.80 1.96
C -0.77 2.36 3.18
O 0.66 2.47 1.26
C 0.12 -1.66 0.71
O -0.19 -2.30 1.67
O 0.24 -2.18 -0.53
H 1.45 -1.37 -4.04
H -0.19 -1.67 -4.84
H -1.29 -1.55 -2.66
H 1.60 -1.13 -1.67
H -0.99 0.31 -0.89
H 0.61 1.04 -1.15
H 1.49 -0.03 0.82
H -0.77 -0.10 2.38
H -1.24 3.30 2.91
H -1.51 1.68 3.59
H -0.02 2.57 3.94

CC(=O)O[C@H](CCl)Oc1ccccc1, C10H11ClO3

Rotational constants (GHz): 1.073, 0.362, 0.301

25
CC(=O)O[C@H](CCl)Oc1ccccc1
C 1.77 2.93 -0.45
C 1.83 1.47 -0.12
O 2.37 0.99 0.84
O 1.16 0.75 -1.05
C 1.12 -0.66 -0.91
C 1.82 -1.28 -2.11
Cl 3.53 -0.82 -2.13
O -0.20 -1.09 -1.01
C -1.04 -0.89 0.06
C -2.37 -1.23 -0.17
C -3.30 -1.08 0.84
C -2.92 -0.59 2.09
C -1.59 -0.25 2.31
C -0.64 -0.39 1.30
H 2.14 3.09 -1.46
H 0.74 3.26 -0.41
H 2.37 3.48 0.26
H 1.60 -0.95 0.02
H 1.76 -2.36 -2.04
H 1.35 -0.93 -3.02
H -2.65 -1.61 -1.14
H -4.33 -1.35 0.66
H -3.65 -0.48 2.88
H -1.28 0.13 3.27
H 0.39 -0.12 1.49